## Proton affinities (calculated, gas phase, 298.15 K, from a machine-learned potential, ±0.5 kcal/mol)

### C#CCC(=O)C=CCF

{"ion_formed": "C#CCC(=[OH+])C=CCF", "atom": "O", "proton_affinity_kcal_per_mol": 204.1}

### C#CCC(=O)C=CN(C)C

{"ion_formed": "C#CCC(=[OH+])C=CN(C)C", "atom": "O", "proton_affinity_kcal_per_mol": 232.1}
{"ion_formed": "C#CCC(=O)C=C[NH+](C)C", "atom": "N", "proton_affinity_kcal_per_mol": 209.9}

### C#CCC(=O)C=CS(C)=O

{"ion_formed": "C#CCC(=O)C=CS(C)=[OH+]", "atom": "O", "proton_affinity_kcal_per_mol": 216.9}